Relaxed molecules: computed positions (Å); atoms in the order of the SMILES, hydrogens last

C#CCC(=O)C[C@@H](O)C(=C)C

Bonds of each atom but hydrogen, with their lengths:
C1: C2 1.204, H12 1.062
C2: C1 1.204, C3 1.459
C3: C2 1.459, C4 1.527, H13 1.088, H14 1.093
C4: C3 1.527, O5 1.212, C6 1.507
O5: C4 1.212
C6: C4 1.507, C7 1.527, H15 1.095, H16 1.092
C7: C6 1.527, O8 1.420, C9 1.506, H17 1.094
O8: C7 1.420, H18 0.963
C9: C7 1.506, C10 1.333, C11 1.498
C10: C9 1.333, H19 1.080, H20 1.083
C11: C9 1.498, H21 1.087, H22 1.088, H23 1.093

atom x y z
C1 2.047 0.362 3.444
C2 1.785 1.172 2.592
C3 1.427 2.138 1.559
C4 0.199 1.707 0.761
O5 -0.759 2.445 0.677
C6 0.262 0.367 0.074
C7 -1.071 -0.044 -0.546
O8 -1.464 0.882 -1.548
C9 -0.976 -1.408 -1.177
C10 -1.501 -2.469 -0.564
C11 -0.260 -1.498 -2.490
H12 2.283 -0.345 4.200
H13 1.214 3.112 1.995
H14 2.260 2.250 0.860
H15 1.034 0.431 -0.700
H16 0.600 -0.379 0.796
H17 -1.822 -0.078 0.249
H18 -1.594 1.720 -1.092
H19 -1.411 -3.461 -0.982
H20 -2.036 -2.368 0.372
H21 -0.250 -2.523 -2.853
H22 -0.746 -0.861 -3.226
H23 0.774 -1.155 -2.404

O=C1N[C@@H](Br)[C@@H]1[C@@H]1CO1

Bonds of each atom but hydrogen, with their lengths:
O1: C2 1.197
C2: O1 1.197, N3 1.375, C6 1.544
N3: C2 1.375, C4 1.433, H10 1.007
C4: N3 1.433, Br5 1.954, C6 1.545, H11 1.082
Br5: C4 1.954
C6: C2 1.544, C4 1.545, C7 1.498, H12 1.088
C7: C6 1.498, C8 1.459, O9 1.426, H13 1.083
C8: C7 1.459, O9 1.433, H14 1.083, H15 1.083
O9: C7 1.426, C8 1.433

atom x y z
O1 -1.650 2.312 0.239
C2 -1.350 1.185 -0.030
N3 -2.017 -0.014 0.058
C4 -0.923 -0.822 -0.393
Br5 -1.254 -1.800 -2.052
C6 -0.089 0.468 -0.559
C7 1.124 0.602 0.309
C8 2.031 -0.518 0.536
O9 1.090 -0.117 1.540
H10 -2.934 -0.262 0.391
H11 -0.560 -1.556 0.315
H12 0.130 0.713 -1.596
H13 1.512 1.610 0.393
H14 3.068 -0.326 0.781
H15 1.821 -1.472 0.068

O=C/C=C(/C(=O)O)C1CC1

Bonds of each atom but hydrogen, with their lengths:
O1: C2 1.213
C2: O1 1.213, C3 1.473, H11 1.098
C3: C2 1.473, C4 1.345, H12 1.081
C4: C3 1.345, C5 1.495, C8 1.486
C5: C4 1.495, O6 1.203, O7 1.348
O6: C5 1.203
O7: C5 1.348, H13 0.966
C8: C4 1.486, C9 1.503, C10 1.504, H14 1.081
C9: C8 1.503, C10 1.500, H15 1.080, H16 1.079
C10: C8 1.504, C9 1.500, H17 1.080, H18 1.080

atom x y z
O1 1.541 -0.967 -3.096
C2 1.162 -0.902 -1.946
C3 0.874 0.388 -1.295
C4 0.394 0.520 -0.046
C5 0.292 1.882 0.561
O6 0.097 2.077 1.732
O7 0.458 2.883 -0.326
C8 -0.017 -0.586 0.858
C9 -1.456 -0.661 1.285
C10 -0.889 -1.714 0.380
H11 1.047 -1.810 -1.339
H12 1.112 1.264 -1.882
H13 0.394 3.701 0.184
H14 0.700 -0.820 1.633
H15 -2.138 0.053 0.847
H16 -1.656 -0.911 2.315
H17 -1.212 -1.702 -0.650
H18 -0.704 -2.697 0.786